## Computed conformers (gas phase, atoms numbered as in the SMILES, hydrogens last, ±0.4 kJ/mol)

### C=C[C@H](OC/C=C\CN)C(=C)C

| conformer | shape | energy above the lowest (kJ/mol) |
| --- | --- | --- |
| 1 | C1-C2-C3-O4 3°; C2-C3-O4-C5 171°; C3-O4-C5-C6 -70°; O4-C5-C6-C7 122°; C6-C7-C8-N9 116° | 0.00 |
| 2 | C1-C2-C3-O4 3°; C2-C3-O4-C5 171°; C3-O4-C5-C6 -179°; O4-C5-C6-C7 -123°; C6-C7-C8-N9 125° | 1.64 |
| 3 | C1-C2-C3-O4 4°; C2-C3-O4-C5 171°; C3-O4-C5-C6 -177°; O4-C5-C6-C7 -125°; C6-C7-C8-N9 -113° | 3.28 |
| 4 | C1-C2-C3-O4 11°; C2-C3-O4-C5 79°; C3-O4-C5-C6 72°; O4-C5-C6-C7 -120°; C6-C7-C8-N9 128° | 4.17 |
| 5 | C1-C2-C3-O4 -1°; C2-C3-O4-C5 168°; C3-O4-C5-C6 170°; O4-C5-C6-C7 17°; C6-C7-C8-N9 -92° | 5.32 |

### C=C[C@H](OC/C=C/CN)C(C)(C)C

| conformer | shape | energy above the lowest (kJ/mol) |
| --- | --- | --- |
| 1 | C1-C2-C3-O4 -122°; C2-C3-O4-C5 73°; C3-O4-C5-C6 72°; O4-C5-C6-C7 -120°; C6-C7-C8-N9 117° | 0.00 |
| 2 | C1-C2-C3-O4 -121°; C2-C3-O4-C5 75°; C3-O4-C5-C6 73°; O4-C5-C6-C7 -121°; C6-C7-C8-N9 -6° | 0.61 |
| 3 | C1-C2-C3-O4 13°; C2-C3-O4-C5 82°; C3-O4-C5-C6 75°; O4-C5-C6-C7 -119°; C6-C7-C8-N9 -116° | 1.54 |
| 4 | C1-C2-C3-O4 -121°; C2-C3-O4-C5 74°; C3-O4-C5-C6 -176°; O4-C5-C6-C7 -123°; C6-C7-C8-N9 -123° | 1.84 |
| 5 | C1-C2-C3-O4 14°; C2-C3-O4-C5 81°; C3-O4-C5-C6 -174°; O4-C5-C6-C7 3°; C6-C7-C8-N9 1° | 2.05 |

### C=C[C@H](OC/C=C\CN)C(C)(C)C

| conformer | shape | energy above the lowest (kJ/mol) |
| --- | --- | --- |
| 1 | C1-C2-C3-O4 -125°; C2-C3-O4-C5 75°; C3-O4-C5-C6 75°; O4-C5-C6-C7 -117°; C6-C7-C8-N9 -123° | 0.00 |
| 2 | C1-C2-C3-O4 -121°; C2-C3-O4-C5 71°; C3-O4-C5-C6 177°; O4-C5-C6-C7 131°; C6-C7-C8-N9 -122° | 2.77 |
| 3 | C1-C2-C3-O4 -122°; C2-C3-O4-C5 63°; C3-O4-C5-C6 62°; O4-C5-C6-C7 74°; C6-C7-C8-N9 -115° | 3.20 |
| 4 | C1-C2-C3-O4 -125°; C2-C3-O4-C5 67°; C3-O4-C5-C6 171°; O4-C5-C6-C7 61°; C6-C7-C8-N9 -103° | 3.72 |
| 5 | C1-C2-C3-O4 -122°; C2-C3-O4-C5 73°; C3-O4-C5-C6 -177°; O4-C5-C6-C7 -115°; C6-C7-C8-N9 -115° | 4.62 |